Computed enthalpies of isomers (gas phase, 298.15 K):

**C9H10N2O (±2 kJ/mol)**

| isomer | relative enthalpy (kJ/mol) |
| --- | --- |
| C=Cc1ccc(NC(C)=O)cn1 | 0 |
| O=C[C@H]1CCc2ncncc2C1 | 2 |
| N#C[C@H](N)COc1ccccc1 | 66 |
| O=C(c1cncnc1)C1CCC1 | 100 |

**C19H26N2OS (±1.4 kJ/mol)**

| isomer | relative enthalpy (kJ/mol) |
| --- | --- |
| C=C[C@H]1CC[C@@H]2CSC[C@H](N(CNC(C)=O)c3ccccc3)[C@H]21 | 0 |
| C=C[C@H]1CC[C@H]2CSC[C@H](N(CNC(C)=O)c3ccccc3)[C@H]21 | 7 |
| C=C[C@H]1CC[C@H]2CSC[C@H](N(CNC(C)=O)c3ccccc3)[C@@H]21 | 23 |
| C=C[C@H]1CC[C@@H]2CSC[C@H](N(CNC(C)=O)c3ccccc3)[C@@H]21 | 23 |

**C6H9NO5 (±0.9 kJ/mol)**

| isomer | relative enthalpy (kJ/mol) |
| --- | --- |
| O=C(O)/C=N/OC(=O)CCCO | 0 |
| O=C(O)/C=N\OC(=O)CCCO | 7 |

**C12H22N2O (±1 kJ/mol)**

| isomer | relative enthalpy (kJ/mol) |
| --- | --- |
| C1CN[C@H]2COCCN[C@]23CCC[C@H]3C1 | 0 |
| C1CN[C@H]2COCCN[C@]23CCC[C@@H]3C1 | 0 |
| C1CN[C@H]2COCCN[C@@]23CCC[C@@H]3C1 | 6 |
| C1CN[C@H]2COCCN[C@@]23CCC[C@H]3C1 | 8 |